Computed bond dissociation enthalpy by substituent (isolated molecules, 298.15 K, machine-learned potential, ±0.02 eV)

substituent: molecule, product, bond dissociation enthalpy (eV)
acetoxy: CC(=O)OCC(C)(C)CO, [CH2]C(C)(CO)COC(C)=O + [H], 4.434
hydroxy: CC(C)(CO)CO, [CH2]C(C)(CO)CO + [H], 4.400
formyl: CC(C)(CO)CC=O, [CH2]C(C)(CO)CC=O + [H], 4.464
chloro: CC(C)(CO)CCl, [CH2]C(C)(CO)CCl + [H], 4.446
aminomethyl: CC(C)(CO)CCN, [CH2]C(C)(CO)CCN + [H], 4.434
acetamido: CC(=O)NCC(C)(C)CO, [CH2]C(C)(CO)CNC(C)=O + [H], 4.436
methyl: CCC(C)(C)CO, [CH2]C(C)(CC)CO + [H], 4.404
bromo: CC(C)(CO)CBr, [CH2]C(C)(CO)CBr + [H], 4.425
cyano: CC(C)(CO)CC#N, [CH2]C(C)(CO)CC#N + [H], 4.456
benzyl: CC(C)(CO)CCc1ccccc1, [CH2]C(C)(CO)CCc1ccccc1 + [H], 4.417
carboxy: CC(C)(CO)CC(=O)O, [CH2]C(C)(CO)CC(=O)O + [H], 4.440
fluoro: CC(C)(CO)CF, [CH2]C(C)(CO)CF + [H], 4.433
ethynyl: C#CCC(C)(C)CO, C#CCC([CH2])(C)CO + [H], 4.450
dimethylamino: CN(C)CC(C)(C)CO, [CH2]C(C)(CO)CN(C)C + [H], 4.375
vinyl: C=CCC(C)(C)CO, [CH2]C(C)(CO)CC=C + [H], 4.448
acetyl: CC(=O)CC(C)(C)CO, [CH2]C(C)(CO)CC(C)=O + [H], 4.425
methoxycarbonyl: COC(=O)CC(C)(C)CO, [CH2]C(C)(CO)CC(=O)OC + [H], 4.455
mercapto: CC(C)(CO)CS, [CH2]C(C)(CO)CS + [H], 4.432
H: CC(C)(C)CO, [CH2]C(C)(C)CO + [H], 4.410
carbamoyl: CC(C)(CO)CC(N)=O, [CH2]C(C)(CO)CC(N)=O + [H], 4.378
phenyl: CC(C)(CO)Cc1ccccc1, [CH2]C(C)(CO)Cc1ccccc1 + [H], 4.409
tert-butyl: CC(C)(C)CC(C)(C)CO, [CH2]C(C)(CO)CC(C)(C)C + [H], 4.368
nitro: CC(C)(CO)C[N+](=O)[O-], [CH2]C(C)(CO)C[N+](=O)[O-] + [H], 4.451
amino: CC(C)(CN)CO, [CH2]C(C)(CN)CO + [H], 4.406
methoxy: COCC(C)(C)CO, [CH2]C(C)(CO)COC + [H], 4.437
ethyl: CCCC(C)(C)CO, [CH2]C(C)(CO)CCC + [H], 4.402
isopropyl: CC(C)CC(C)(C)CO, [CH2]C(C)(CO)CC(C)C + [H], 4.345
hydroxymethyl: CC(C)(CO)CCO, [CH2]C(C)(CO)CCO + [H], 4.427
methylthio: CSCC(C)(C)CO, [CH2]C(C)(CO)CSC + [H], 4.442
trifluoromethyl: CC(C)(CO)CC(F)(F)F, [CH2]C(C)(CO)CC(F)(F)F + [H], 4.440
methylsulfonyl: CC(C)(CO)CS(C)(=O)=O, [CH2]C(C)(CO)CS(C)(=O)=O + [H], 4.436
cyclopropyl: CC(C)(CO)CC1CC1, [CH2]C(C)(CO)CC1CC1 + [H], 4.406

mercapto: CC(C)(C)CC(N)CS, CC(C)(C)C[CH]CS + [NH2], 3.609
fluoro: CC(C)(C)CC(N)CF, CC(C)(C)C[CH]CF + [NH2], 3.694
hydroxy: CC(C)(C)CC(N)CO, CC(C)(C)C[CH]CO + [NH2], 3.748
methylthio: CSCC(N)CC(C)(C)C, CSC[CH]CC(C)(C)C + [NH2], 3.623
hydroxymethyl: CC(C)(C)CC(N)CCO, CC(C)(C)C[CH]CCO + [NH2], 3.708
bromo: CC(C)(C)CC(N)CBr, CC(C)(C)C[CH]CBr + [NH2], 3.525
methylsulfonyl: CC(C)(C)CC(N)CS(C)(=O)=O, CC(C)(C)C[CH]CS(C)(=O)=O + [NH2], 3.616
H: CC(N)CC(C)(C)C, C[CH]CC(C)(C)C + [NH2], 3.635
isopropyl: CC(C)CC(N)CC(C)(C)C, CC(C)C[CH]CC(C)(C)C + [NH2], 3.612
nitro: CC(C)(C)CC(N)C[N+](=O)[O-], CC(C)(C)C[CH]C[N+](=O)[O-] + [NH2], 3.644
phenyl: CC(C)(C)CC(N)Cc1ccccc1, CC(C)(C)C[CH]Cc1ccccc1 + [NH2], 3.669
aminomethyl: CC(C)(C)CC(N)CCN, CC(C)(C)C[CH]CCN + [NH2], 3.623
ethynyl: C#CCC(N)CC(C)(C)C, C#CC[CH]CC(C)(C)C + [NH2], 3.728
acetyl: CC(=O)CC(N)CC(C)(C)C, CC(=O)C[CH]CC(C)(C)C + [NH2], 3.648
formyl: CC(C)(C)CC(N)CC=O, CC(C)(C)C[CH]CC=O + [NH2], 3.663
tert-butyl: CC(C)(C)CC(N)CC(C)(C)C, CC(C)(C)C[CH]CC(C)(C)C + [NH2], 3.509
amino: CC(C)(C)CC(N)CN, CC(C)(C)C[CH]CN + [NH2], 3.711
methoxycarbonyl: COC(=O)CC(N)CC(C)(C)C, COC(=O)C[CH]CC(C)(C)C + [NH2], 3.678
dimethylamino: CN(C)CC(N)CC(C)(C)C, CN(C)C[CH]CC(C)(C)C + [NH2], 3.654
methyl: CCC(N)CC(C)(C)C, CC[CH]CC(C)(C)C + [NH2], 3.625
cyclopropyl: CC(C)(C)CC(N)CC1CC1, CC(C)(C)C[CH]CC1CC1 + [NH2], 3.633
acetoxy: CC(=O)OCC(N)CC(C)(C)C, CC(=O)OC[CH]CC(C)(C)C + [NH2], 3.645
benzyl: CC(C)(C)CC(N)CCc1ccccc1, CC(C)(C)C[CH]CCc1ccccc1 + [NH2], 3.652
carboxy: CC(C)(C)CC(N)CC(=O)O, CC(C)(C)C[CH]CC(=O)O + [NH2], 3.715
vinyl: C=CCC(N)CC(C)(C)C, C=CC[CH]CC(C)(C)C + [NH2], 3.683
cyano: CC(C)(C)CC(N)CC#N, CC(C)(C)C[CH]CC#N + [NH2], 3.731
chloro: CC(C)(C)CC(N)CCl, CC(C)(C)C[CH]CCl + [NH2], 3.635
ethyl: CCCC(N)CC(C)(C)C, CCC[CH]CC(C)(C)C + [NH2], 3.617
carbamoyl: CC(C)(C)CC(N)CC(N)=O, CC(C)(C)C[CH]CC(N)=O + [NH2], 3.718
trifluoromethyl: CC(C)(C)CC(N)CC(F)(F)F, CC(C)(C)C[CH]CC(F)(F)F + [NH2], 3.614
acetamido: CC(=O)NCC(N)CC(C)(C)C, CC(=O)NC[CH]CC(C)(C)C + [NH2], 3.684
methoxy: COCC(N)CC(C)(C)C, COC[CH]CC(C)(C)C + [NH2], 3.712